**Computed bonds broken and formed (gas phase, 298.15 K, bond dissociation enthalpies in kJ/mol, ±2 kJ/mol)**

CSC1CCCC(CCC2CS2)O1 + ammonia, N -> CSC1CCCC(N)O1 + CCC1CS1; broken C-C in CSC1CCCC(CCC2CS2)O1 375.2, N-H in ammonia, N 448.6; formed C-N in CSC1CCCC(N)O1 377.4, C-H in CCC1CS1 426.0; ΔH 823.8 - 803.4 = 20.4 kJ/mol

FC1CCCC(Cl)N1 + methane, C -> CC1CCCC(Cl)N1 + hydrogen fluoride, F; broken C-F in FC1CCCC(Cl)N1 471.2, C-H in methane, C 438.0; formed C-C in CC1CCCC(Cl)N1 357.9, F-H in hydrogen fluoride, F 570.3; ΔH 909.2 - 928.2 = -19.0 kJ/mol

CCC1CC(c2ccccc2)OC1=O + hydrogen peroxide, OO -> water, O + CC(O)C1CC(c2ccccc2)OC1=O; broken H-C in CCC1CC(c2ccccc2)OC1=O 414.2, O-O in hydrogen peroxide, OO 209.5; formed H-O in water, O 496.4, C-O in CC(O)C1CC(c2ccccc2)OC1=O 410.9; ΔH 623.7 - 907.3 = -283.6 kJ/mol

CCc1cccc(N(C)C)c1 + chlorine, ClCl -> hydrogen chloride, Cl + CN(C)c1cccc(CCCl)c1; broken H-C in CCc1cccc(N(C)C)c1 425.3, Cl-Cl in chlorine, ClCl 242.0; formed H-Cl in hydrogen chloride, Cl 431.1, C-Cl in CN(C)c1cccc(CCCl)c1 358.8; ΔH 667.3 - 789.9 = -122.6 kJ/mol